Calculated conformers of O=C(N[C@@H]1Cc2nnc(Cl)cc2N1)c1c[nH]c(CCO)n1 (isolated molecules, atoms numbered as in the SMILES, hydrogens last, machine-learned potential, ±0.4 kJ/mol)

conformer  shape                                                                                                                                                              energy above the lowest (kJ/mol)
1          O1-C2-N3-C4 -2°; C2-N3-C4-C5 173°; O1-C2-C14-C15 0°; N16-C17-C18-C19 -49°; C17-C18-C19-O20 65°; hydrogen bond N13-H···O1 2.25 Å; hydrogen bond N16-H···O20 2.17 Å  0.0
2          O1-C2-N3-C4 0°; C2-N3-C4-C5 173°; O1-C2-C14-C15 1°; N16-C17-C18-C19 -36°; C17-C18-C19-O20 63°; hydrogen bond N13-H···O1 2.29 Å; hydrogen bond N16-H···O20 2.13 Å   2.3
3          O1-C2-N3-C4 2°; C2-N3-C4-C5 -178°; O1-C2-C14-C15 2°; N16-C17-C18-C19 -45°; C17-C18-C19-O20 64°; hydrogen bond N16-H···O20 2.14 Å                                   5.2
4          O1-C2-N3-C4 3°; C2-N3-C4-C5 -179°; O1-C2-C14-C15 2°; N16-C17-C18-C19 39°; C17-C18-C19-O20 -64°; hydrogen bond N16-H···O20 2.14 Å                                   7.4
5          O1-C2-N3-C4 1°; C2-N3-C4-C5 172°; O1-C2-C14-C15 1°; N16-C17-C18-C19 -58°; C17-C18-C19-O20 -51°; hydrogen bond N13-H···O1 2.28 Å                                    17.4